Calculated conformers of CCO[C@@H]1CCC[C@H]1SCC(N)=O (isolated molecules, atoms numbered as in the SMILES, hydrogens last, from a machine-learned potential, ±0.4 kJ/mol)

conformer: shape | relative energy (kJ/mol)
1: C1-C2-O3-C4 179°; C2-O3-C4-C5 -79°; C7-C8-S9-C10 179°; C8-S9-C10-C11 74°; S9-C10-C11-N12 -90°; hydrogen bond N12-H···O3 2.00 Å | 0.00
2: C1-C2-O3-C4 80°; C2-O3-C4-C5 -166°; C7-C8-S9-C10 -171°; C8-S9-C10-C11 65°; S9-C10-C11-N12 36° | 2.49
3: C1-C2-O3-C4 -176°; C2-O3-C4-C5 -70°; C7-C8-S9-C10 -162°; C8-S9-C10-C11 75°; S9-C10-C11-N12 16° | 5.58
4: C1-C2-O3-C4 177°; C2-O3-C4-C5 -172°; C7-C8-S9-C10 -66°; C8-S9-C10-C11 77°; S9-C10-C11-N12 38° | 6.97
5: C1-C2-O3-C4 -62°; C2-O3-C4-C5 -57°; C7-C8-S9-C10 -161°; C8-S9-C10-C11 -117°; S9-C10-C11-N12 82°; hydrogen bond N12-H···O3 1.96 Å | 12.97